**Proton affinities (calculated, isolated molecules, 298.15 K, ±0.5 kcal/mol)**

COB(O)c1nnno1:

ion formed	atom	proton affinity (kcal/mol)
COB(O)c1[nH+]nno1	N	201.9
COB(O)c1n[nH+]no1	N	190.5
COB(O)c1nn[nH+]o1	N	179.6
C[OH+]B(O)c1nnno1	O	176.6
COB([OH2+])c1nnno1	O	170.8

O=S1(=O)CCC=C1Br:

ion formed	atom	proton affinity (kcal/mol)
O=S1(=[OH+])CCC=C1Br	O	192.4

CCn1nnc(Br)n1:

ion formed	atom	proton affinity (kcal/mol)
CCn1n[nH+]c(Br)n1	N	206.2
CCn1nnc(Br)[nH+]1	N	191.5
CCn1nc(Br)n[nH+]1	N	191.3

NCc1cscn1:

ion formed	atom	proton affinity (kcal/mol)
NCc1csc[nH+]1	N	224.6
[NH3+]Cc1cscn1	N	223.0

O=CCCF:

ion formed	atom	proton affinity (kcal/mol)
[OH+]=CCCF	O	187.0

Cc1nn[nH]c1CO:

ion formed	atom	proton affinity (kcal/mol)
Cc1[nH+]n[nH]c1CO	N	224.0
Cc1n[nH+][nH]c1CO	N	213.3
Cc1nn[nH]c1C[OH2+]	O	179.5

CC(=O)CC(C)(C)CO:

ion formed	atom	proton affinity (kcal/mol)
CC(=[OH+])CC(C)(C)CO	O	215.3

OC(F)C(O)CF:

ion formed	atom	proton affinity (kcal/mol)
OC(F)C([OH2+])CF	O	183.5
OC(CF)C([OH2+])F	O	180.4

O=C=C(C=O)CO:

ion formed	atom	proton affinity (kcal/mol)
O=C=C(C=[OH+])CO	O	202.9
O=CC(=C=[OH+])CO	O	151.2

NCCC=CC(N)=O:

ion formed	atom	proton affinity (kcal/mol)
NC(=O)C=CCC[NH3+]	N	235.9
NCCC=CC(N)=[OH+]	O	223.3

Sc1nnns1:

ion formed	atom	proton affinity (kcal/mol)
Sc1[nH+]nns1	N	198.3
Sc1n[nH+]ns1	N	197.1
Sc1nn[nH+]s1	N	191.3
[SH2+]c1nnns1	S	160.1